Bond lengths and angles (calculated, gas phase, atoms numbered as in the SMILES, hydrogens last)

CN(C)[C@@H]1CN[C@H]([Si](C)(C)C)[C@@H]1NC(=O)c1ccccc1

bond	length (Å)
C1-N2	1.457
N2-C3	1.455
N2-C4	1.454
C4-C5	1.539
C5-N6	1.471
N6-C7	1.475
C7-Si8	1.895
Si8-C9	1.866
Si8-C10	1.864
Si8-C11	1.875
C7-C12	1.527
C12-N13	1.449
N13-C14	1.354
C14=O15	1.225
C14-C16	1.496
C16:C17	1.394
C17:C18	1.388
C18:C19	1.392
C19:C20	1.390
C20:C21	1.390
C12-C4	1.541
C21:C16	1.395
C1-H22	1.100
C1-H23	1.088
C1-H24	1.088
C3-H25	1.088
C3-H26	1.101
C3-H27	1.087
C4-H28	1.102
C5-H29	1.092
C5-H30	1.093
N6-H31	1.009
C7-H32	1.106
C9-H33	1.089
C9-H34	1.092
C9-H35	1.091
C10-H36	1.091
C10-H37	1.090
C10-H38	1.091
C11-H39	1.092
C11-H40	1.091
C11-H41	1.092
C12-H42	1.089
N13-H43	1.008
C17-H44	1.081
C18-H45	1.081
C19-H46	1.081
C20-H47	1.081
C21-H48	1.082

angle	value (degrees)
C1-N2-C3	109.1
C1-N2-C4	110.6
C3-N2-C4	110.6
N2-C4-C5	112.7
N2-C4-C12	113.8
C5-C4-C12	103.5
C4-C5-N6	105.5
C5-N6-C7	108.4
N6-C7-Si8	111.2
N6-C7-C12	101.6
Si8-C7-C12	121.0
C7-Si8-C9	113.1
C7-Si8-C10	109.0
C7-Si8-C11	104.3

CS(=O)(=O)/C=C/C=O

bond	length (Å)
C1-S2	1.764
S2=O3	1.431
S2=O4	1.431
S2-C5	1.762
C5=C6	1.333
C6-C7	1.478
C7=O8	1.207
C1-H9	1.088
C1-H10	1.086
C1-H11	1.087
C5-H12	1.083
C6-H13	1.082
C7-H14	1.104

angle	value (degrees)
C1-S2-O3	108.2
C1-S2-O4	108.3
C1-S2-C5	103.0
O3-S2-O4	121.0
O3-S2-C5	106.9
O4-S2-C5	108.1
S2-C5-C6	121.0
C5-C6-C7	120.2
C6-C7-O8	123.1

CS(=O)(=O)/C=C\C=O

bond	length (Å)
C1-S2	1.764
S2=O3	1.431
S2=O4	1.432
S2-C5	1.765
C5=C6	1.338
C6-C7	1.486
C7=O8	1.212
C1-H9	1.086
C1-H10	1.088
C1-H11	1.086
C5-H12	1.083
C6-H13	1.084
C7-H14	1.092

angle	value (degrees)
C1-S2-O3	108.2
C1-S2-O4	108.1
C1-S2-C5	102.4
O3-S2-O4	120.4
O3-S2-C5	106.1
O4-S2-C5	110.3
S2-C5-C6	127.4
C5-C6-C7	128.7
C6-C7-O8	119.3

C1CC[C@@H]2S[C@H]2C1

bond	length (Å)
C1-C2	1.554
C2-C3	1.559
C3-C4	1.503
C4-S5	1.816
S5-C6	1.815
C6-C7	1.503
C7-C1	1.559
C6-C4	1.475
C1-H8	1.093
C1-H9	1.091
C2-H10	1.091
C2-H11	1.093
C3-H12	1.090
C3-H13	1.090
C4-H14	1.086
C6-H15	1.086
C7-H16	1.090
C7-H17	1.090

angle	value (degrees)
C2-C1-C7	116.5
C1-C2-C3	116.4
C2-C3-C4	99.7
C3-C4-S5	140.5
C3-C4-C6	109.6
S5-C4-C6	66.0
C4-S5-C6	47.9
S5-C6-C7	140.3
S5-C6-C4	66.1
C7-C6-C4	109.7
C6-C7-C1	99.7

C1CC[C@H]2S[C@H]2C1

bond	length (Å)
C1-C2	1.523
C2-C3	1.523
C3-C4	1.511
C4-S5	1.820
S5-C6	1.827
C6-C7	1.523
C7-C1	1.528
C6-C4	1.486
C1-H8	1.094
C1-H9	1.090
C2-H10	1.090
C2-H11	1.091
C3-H12	1.090
C3-H13	1.095
C4-H14	1.083
C6-H15	1.082
C7-H16	1.091
C7-H17	1.090

angle	value (degrees)
C2-C1-C7	111.5
C1-C2-C3	109.6
C2-C3-C4	112.8
C3-C4-S5	118.4
C3-C4-C6	120.1
S5-C4-C6	66.2
C4-S5-C6	48.1
S5-C6-C7	118.4
S5-C6-C4	65.7
C7-C6-C4	120.8
C6-C7-C1	113.0

[N-]=[N+]=NCc1ccc(N)cc1

bond	length (Å)
N1=N2	1.135
N2=N3	1.232
N3-C4	1.489
C4-C5	1.498
C5:C6	1.395
C6:C7	1.385
C7:C8	1.398
C8-N9	1.394
C8:C10	1.395
C10:C11	1.389
C11:C5	1.392
C4-H12	1.086
C4-H13	1.092
C6-H14	1.082
C7-H15	1.082
N9-H16	1.006
N9-H17	1.006
C10-H18	1.082
C11-H19	1.083

angle	value (degrees)
N1-N2-N3	174.6
N2-N3-C4	113.3
N3-C4-C5	113.2
C4-C5-C6	120.8
C4-C5-C11	120.9
C6-C5-C11	118.2
C5-C6-C7	121.1
C6-C7-C8	120.5
C7-C8-N9	120.5
C7-C8-C10	118.7
N9-C8-C10	120.7
C8-C10-C11	120.3
C10-C11-C5	121.2